Geometry, computed (isolated molecules, Å, at the energy minimum)

O[C@@H]1CN(Br)CCO1, C4H8BrNO2

Rotational constants (GHz): 3.240, 0.783, 0.695

16
O[C@@H]1CN(Br)CCO1 C4H8BrNO2
O 0.26 -0.14 2.16
C 1.04 -0.08 1.00
C 0.65 1.12 0.15
N -0.74 0.90 -0.26
Br -1.35 2.41 -1.22
C -0.78 -0.28 -1.13
C -0.32 -1.47 -0.30
O 0.97 -1.26 0.23
H -0.62 0.19 1.93
H 2.08 -0.01 1.32
H 1.32 1.20 -0.71
H 0.71 2.03 0.74
H -1.80 -0.44 -1.47
H -0.13 -0.15 -2.00
H -0.26 -2.36 -0.93
H -1.04 -1.66 0.50

C[Si](C)(C)c1c(C#N)ncc2csnc12, C10H11N3SSi

Rotational constants (GHz): 0.709, 0.434, 0.294

26
C[Si](C)(C)c1c(C#N)ncc2csnc12 C10H11N3SSi
C -0.36 -2.89 0.13
Si -0.47 -1.19 -0.63
C 0.50 -1.17 -2.22
C -2.26 -0.77 -0.93
C 0.25 0.18 0.48
C 0.81 0.07 1.73
C 0.92 -1.21 2.40
N 1.02 -2.22 2.96
N 1.33 1.08 2.51
C 1.30 2.30 2.05
C 0.75 2.60 0.77
C 0.62 3.80 0.10
S -0.12 3.49 -1.38
N -0.28 1.88 -1.21
C 0.22 1.53 -0.01
H -0.79 -3.59 -0.60
H 0.67 -3.19 0.33
H -0.92 -2.98 1.06
H 0.15 -1.96 -2.88
H 1.56 -1.34 -2.03
H 0.39 -0.22 -2.74
H -2.81 -0.72 0.01
H -2.37 0.18 -1.44
H -2.73 -1.55 -1.54
H 1.71 3.08 2.67
H 0.92 4.79 0.41

COc1cc(O[C@@H](C)[Si](C)(C)C)nc(NS(=O)(=O)c2nnns2)n1, C11H18N6O4S2Si

Rotational constants (GHz): 0.223, 0.178, 0.117

42
COc1cc(O[C@@H](C)[Si](C)(C)C)nc(NS(=O)(=O)c2nnns2)n1 C11H18N6O4S2Si
C 1.11 5.60 1.07
O 0.68 4.72 0.02
C 0.40 3.47 0.37
C -0.02 2.60 -0.63
C -0.28 1.30 -0.23
O -0.63 0.42 -1.16
C -0.78 -0.98 -0.76
C -2.16 -1.21 -0.19
Si -0.33 -2.00 -2.30
C 1.39 -1.52 -2.80
C -0.40 -3.80 -1.80
C -1.56 -1.64 -3.66
N -0.17 0.90 1.04
C 0.22 1.84 1.89
N 0.35 1.45 3.22
S -0.10 0.02 3.84
O -1.45 -0.27 3.54
O 0.39 0.02 5.17
C 0.83 -1.17 2.91
N 2.06 -0.98 2.50
N 2.50 -2.06 1.81
N 1.67 -3.03 1.71
S 0.22 -2.67 2.46
N 0.52 3.11 1.65
H 1.28 6.55 0.58
H 0.34 5.69 1.83
H 2.03 5.24 1.52
H -0.11 2.92 -1.66
H -0.03 -1.18 0.00
H -2.93 -0.95 -0.91
H -2.31 -0.63 0.72
H -2.28 -2.27 0.07
H 2.10 -1.72 -2.00
H 1.44 -0.46 -3.04
H 1.72 -2.08 -3.68
H -1.40 -4.11 -1.50
H -0.08 -4.44 -2.62
H 0.28 -3.99 -0.96
H -1.30 -2.18 -4.57
H -2.57 -1.94 -3.37
H -1.57 -0.57 -3.89
H 0.93 2.02 3.82

C[S@@](=O)CC[C@@H](Br)[C@@H]1CO1, C6H11BrO2S

Rotational constants (GHz): 1.044, 0.509, 0.393

21
C[S@@](=O)CC[C@@H](Br)[C@@H]1CO1 C6H11BrO2S
C -0.56 3.36 -1.24
S -0.96 1.95 -0.20
O -1.68 0.98 -1.07
C 0.74 1.36 -0.03
C 0.80 0.06 0.76
C 0.30 -1.16 0.00
Br 1.51 -1.56 -1.49
C 0.26 -2.38 0.88
C -0.83 -3.33 0.76
O -0.81 -2.37 1.82
H -1.50 3.82 -1.52
H -0.04 3.00 -2.13
H 0.05 4.06 -0.68
H 1.28 2.15 0.50
H 1.16 1.24 -1.03
H 1.82 -0.12 1.09
H 0.18 0.14 1.66
H -0.66 -0.97 -0.46
H 1.21 -2.71 1.28
H -1.59 -3.17 0.01
H -0.68 -4.36 1.08

C[S@@](=O)CC[C@H](Br)[C@@H]1CO1, C6H11BrO2S

Rotational constants (GHz): 1.087, 0.494, 0.372

21
C[S@@](=O)CC[C@H](Br)[C@@H]1CO1 C6H11BrO2S
C 2.98 -1.35 1.42
S 1.69 -1.03 0.22
O 0.89 -2.27 0.09
C 0.72 0.07 1.29
C -0.65 0.31 0.66
C -0.61 1.02 -0.68
Br 0.13 2.82 -0.48
C -1.97 1.12 -1.28
C -2.44 0.08 -2.20
O -2.03 1.37 -2.68
H 3.68 -2.04 0.95
H 3.49 -0.42 1.66
H 2.54 -1.81 2.30
H 1.28 1.00 1.41
H 0.61 -0.43 2.25
H -1.12 -0.66 0.51
H -1.26 0.88 1.36
H 0.06 0.52 -1.39
H -2.70 1.67 -0.69
H -1.77 -0.73 -2.45
H -3.50 -0.12 -2.28